# Bond dissociation enthalpy by substituent (calculated, gas phase, 298.15 K, machine-learned potential, ±2 kJ/mol)

substituent: molecule, product, bond dissociation enthalpy (kJ/mol)
vinyl: C=Cc1ccnc(OC(C)=O)c1, C=Cc1[c]cnc(OC(C)=O)c1 + [H], 476
H: CC(=O)Oc1ccccn1, CC(=O)Oc1cc[c]cn1 + [H], 478
aminomethyl: CC(=O)Oc1cc(CN)ccn1, CC(=O)Oc1cc(CN)[c]cn1 + [H], 478
acetamido: CC(=O)Nc1ccnc(OC(C)=O)c1, CC(=O)Nc1[c]cnc(OC(C)=O)c1 + [H], 479
mercapto: CC(=O)Oc1cc(S)ccn1, CC(=O)Oc1cc(S)[c]cn1 + [H], 479
methylthio: CSc1ccnc(OC(C)=O)c1, CSc1[c]cnc(OC(C)=O)c1 + [H], 481
hydroxy: CC(=O)Oc1cc(O)ccn1, CC(=O)Oc1cc(O)[c]cn1 + [H], 481
formyl: CC(=O)Oc1cc(C=O)ccn1, CC(=O)Oc1cc(C=O)[c]cn1 + [H], 482
carboxy: CC(=O)Oc1cc(C(=O)O)ccn1, CC(=O)Oc1cc(C(=O)O)[c]cn1 + [H], 484
bromo: CC(=O)Oc1cc(Br)ccn1, CC(=O)Oc1cc(Br)[c]cn1 + [H], 484
chloro: CC(=O)Oc1cc(Cl)ccn1, CC(=O)Oc1cc(Cl)[c]cn1 + [H], 486
fluoro: CC(=O)Oc1cc(F)ccn1, CC(=O)Oc1cc(F)[c]cn1 + [H], 489

ethynyl: C#CC(N)C(=O)O, C#C[C](N)C(=O)O + [H], 297
formyl: NC(C=O)C(=O)O, N[C](C=O)C(=O)O + [H], 298
4-methoxyphenyl: COc1ccc(C(N)C(=O)O)cc1, COc1ccc([C](N)C(=O)O)cc1 + [H], 307
4-(trifluoromethyl)phenyl: NC(C(=O)O)c1ccc(C(F)(F)F)cc1, N[C](C(=O)O)c1ccc(C(F)(F)F)cc1 + [H], 307
4-methylphenyl: Cc1ccc(C(N)C(=O)O)cc1, Cc1ccc([C](N)C(=O)O)cc1 + [H], 307
4-fluorophenyl: NC(C(=O)O)c1ccc(F)cc1, N[C](C(=O)O)c1ccc(F)cc1 + [H], 308
carbamoyl: NC(=O)C(N)C(=O)O, N[C](C(N)=O)C(=O)O + [H], 313
chloromethyl: NC(CCl)C(=O)O, N[C](CCl)C(=O)O + [H], 329
cyanomethyl: N#CCC(N)C(=O)O, N#CC[C](N)C(=O)O + [H], 332
methylsulfonyl: CS(=O)(=O)C(N)C(=O)O, CS(=O)(=O)[C](N)C(=O)O + [H], 335
trifluoromethyl: NC(C(=O)O)C(F)(F)F, N[C](C(=O)O)C(F)(F)F + [H], 340
hydroxymethyl: NC(CO)C(=O)O, N[C](CO)C(=O)O + [H], 340

dimethylamino: C#CCC(O)CN(C)C, C#CCC([O])CN(C)C + [H], 439
H: C#CCC(C)O, C#CCC(C)[O] + [H], 450
ethyl: C#CCC(O)CCC, C#CCC([O])CCC + [H], 450
vinyl: C#CCC(O)CC=C, C#CCC([O])CC=C + [H], 451
ethynyl: C#CCC(O)CC#C, C#CCC([O])CC#C + [H], 455
acetoxy: C#CCC(O)COC(C)=O, C#CCC([O])COC(C)=O + [H], 456
bromo: C#CCC(O)CBr, C#CCC([O])CBr + [H], 457
trifluoromethyl: C#CCC(O)CC(F)(F)F, C#CCC([O])CC(F)(F)F + [H], 457
formyl: C#CCC(O)CC=O, C#CCC([O])CC=O + [H], 458
methoxycarbonyl: C#CCC(O)CC(=O)OC, C#CCC([O])CC(=O)OC + [H], 459
methylsulfonyl: C#CCC(O)CS(C)(=O)=O, C#CCC([O])CS(C)(=O)=O + [H], 460
nitro: C#CCC(O)C[N+](=O)[O-], C#CCC([O])C[N+](=O)[O-] + [H], 461